Computed heats of reaction (isolated molecules, 298.15 K, from a machine-learned potential, ±1 kcal/mol):

reaction: type, reaction enthalpy (kcal/mol), ΔG (kcal/mol)
Nc1ccc(COS(=O)(=O)c2ccccc2)cc1 + water (O) ⇌ Nc1ccc(CO)cc1 + O=S(=O)(O)c1ccccc1: hydrolysis of the sulfonate or sulfate, 7.5, 4.1
Nc1ccc(COS(=O)(=O)c2ccccc2)cc1 + chlorine (ClCl) ⇌ Nc1ccc(COS(=O)(=O)c2cccc(Cl)c2)cc1 + hydrogen chloride (Cl): chlorination of the aromatic ring, -30.1, -29.0
Nc1ccc(COS(=O)(=O)c2ccccc2)cc1 + chlorine (ClCl) ⇌ Nc1ccc(COS(=O)(=O)c2ccccc2)cc1Cl + hydrogen chloride (Cl): chlorination of the aromatic ring, -30.9, -29.9
Nc1ccc(COS(=O)(=O)c2ccccc2)cc1 + nitric acid (O[N+](=O)[O-]) ⇌ Nc1ccc(COS(=O)(=O)c2ccccc2)c([N+](=O)[O-])c1 + water (O): nitration of the aromatic ring with nitric acid, -26.8, -25.2
Nc1ccc(COS(=O)(=O)c2ccccc2)cc1 + methane (C) ⇌ COS(=O)(=O)c1ccccc1 + Cc1ccc(N)cc1: exchange of groups with methane, 7.2, 2.8
Nc1ccc(COS(=O)(=O)c2ccccc2)cc1 + chlorine (ClCl) ⇌ Nc1ccc(C(Cl)OS(=O)(=O)c2ccccc2)cc1 + hydrogen chloride (Cl): chlorination of a saturated carbon, -27.2, -26.6
Nc1ccc(COS(=O)(=O)c2ccccc2)cc1 + nitric acid (O[N+](=O)[O-]) ⇌ Nc1ccc(COS(=O)(=O)c2cccc([N+](=O)[O-])c2)cc1 + water (O): nitration of the aromatic ring with nitric acid, -31.9, -29.5